# Bond dissociation enthalpy by substituent, calculated (isolated molecules, 298.15 K, ±0.5 kcal/mol)

| substituent | molecule | product | bond dissociation enthalpy (kcal/mol) |
| --- | --- | --- | --- |
| methylsulfonyl | CCC(O)CS(C)(=O)=O | CC[C](O)CS(C)(=O)=O + [H] | 91.9 |
| hydroxy | CCC(O)CO | CC[C](O)CO + [H] | 93.6 |
| nitro | CCC(O)C[N+](=O)[O-] | CC[C](O)C[N+](=O)[O-] + [H] | 93.9 |
| formyl | CCC(O)CC=O | CC[C](O)CC=O + [H] | 94.2 |
| methoxy | CCC(O)COC | CC[C](O)COC + [H] | 94.6 |

| substituent | molecule | product | bond dissociation enthalpy (kcal/mol) |
| --- | --- | --- | --- |
| amino | NC(=O)CC(=O)c1cccc(N)c1 | NC(=O)CC(=O)c1c[c]cc(N)c1 + [H] | 112.6 |
| methoxy | COc1cccc(C(=O)CC(N)=O)c1 | COc1c[c]cc(C(=O)CC(N)=O)c1 + [H] | 112.7 |
| hydroxy | NC(=O)CC(=O)c1cccc(O)c1 | NC(=O)CC(=O)c1c[c]cc(O)c1 + [H] | 112.8 |
| mercapto | NC(=O)CC(=O)c1cccc(S)c1 | NC(=O)CC(=O)c1c[c]cc(S)c1 + [H] | 112.8 |
| methoxycarbonyl | COC(=O)c1cccc(C(=O)CC(N)=O)c1 | COC(=O)c1c[c]cc(C(=O)CC(N)=O)c1 + [H] | 113.2 |